**Bond strengths of CS(=O)CNC(=O)CN (computed, isolated molecules, 298.15 K, some bonds left out, from a machine-learned potential, ±0.02 eV)**

bond,radicals formed,bond dissociation enthalpy (eV)
C-H,[CH2]S(=O)CNC(=O)CN + [H],4.393
N-H,CS(=O)CNC(=O)C[NH] + [H],4.353
C-N,[CH2]S(C)=O + [NH]C(=O)CN,4.287
C-N,CS(=O)C[NH] + NC[C]=O,4.245
C-H,CS(=O)[CH]NC(=O)CN + [H],4.034
C-H,CS(=O)CNC(=O)[CH]N + [H],3.702
C-C,CS(=O)CN[C]=O + [CH2]N,3.633
C-N,[CH2]C(=O)NCS(C)=O + [NH2],3.632
C-S,[CH3] + NCC(=O)NC[S]=O,2.454
C-S,C[S]=O + [CH2]NC(=O)CN,2.109